# Geometry, calculated (gas phase, Å, at the energy minimum)

27
C11H13NO2
C -2.277 2.643 2.007
H 2.083 -3.341 -2.891
H -1.101 -0.206 3.349
H -1.995 1.093 4.146
N -1.382 1.523 2.210
H 1.395 -0.900 -3.676
C 2.508 -2.754 -2.079
H 1.571 -2.158 0.428
H 4.075 -1.615 -1.960
O -0.082 -0.108 1.210
O 3.749 -2.269 -2.581
C -0.117 0.473 -0.984
H -2.794 0.101 2.909
C 1.214 -1.486 -0.340
C -1.847 0.568 3.206
H -0.111 0.970 -3.088
C 0.380 -0.426 -0.040
H -3.212 2.344 1.519
C 0.252 0.300 -2.322
C 1.575 -1.647 -1.676
H -1.786 3.396 1.394
H 2.670 -3.423 -1.229
C -0.950 1.391 -0.252
C -0.875 0.995 1.050
C 1.091 -0.755 -2.647
H -1.524 2.212 -0.638
H -2.510 3.081 2.974

Structure: CN(C)c1cc2ccc(CO)cc2o1

17
C4H10O3
H -1.821 -0.920 -1.232
H 1.011 -0.262 -1.311
C -1.498 0.078 -1.528
H -0.980 0.013 -2.488
H 2.354 0.305 0.702
O 1.726 2.013 -0.182
O -0.656 0.655 -0.545
C 1.416 0.818 0.504
C -0.332 -1.346 1.466
C 0.531 -0.069 -0.348
H -2.361 0.729 -1.625
O 0.304 -1.340 0.196
H 0.919 1.030 1.454
H 0.886 2.402 -0.439
H 0.355 -1.056 2.262
H -1.197 -0.683 1.477
H -0.657 -2.368 1.637

Structure: COC(CO)OC

23
C10H9ClN2O
H -1.752 -1.574 0.017
C 1.404 -0.269 0.085
N 2.892 3.225 3.067
C -0.775 -1.421 -0.440
H -1.548 -1.787 -2.410
H -1.629 0.567 -3.168
C 0.157 1.305 2.017
C 0.040 -0.429 0.338
H -0.318 1.920 2.766
H 1.890 -0.887 -0.656
C 2.280 2.435 2.482
Cl -3.167 0.451 -1.408
H -1.629 0.238 1.508
N -0.048 -2.735 -0.443
H 3.201 0.789 0.603
C 1.519 1.459 1.756
C -1.527 0.338 -2.112
O -0.758 -3.667 -0.168
H -0.930 1.108 -1.632
C -0.930 -1.038 -1.914
C -0.573 0.359 1.311
H 0.055 -1.050 -2.389
C 2.144 0.667 0.791

Structure: N#Cc1ccc([C@@H](CCCl)N=O)cc1